Calculated effects of one substituent (isolated molecules, 298.15 K, ±2 kJ/mol)

**Addition of hydrogen cyanide to the carbonyl group with C#N**

substituent,molecule,product,reaction enthalpy (kJ/mol)
4-(trifluoromethyl)phenyl,O=C(CCCO)Cc1ccc(C(F)(F)F)cc1,N#CC(O)(CCCO)Cc1ccc(C(F)(F)F)cc1,-55.6
acetoxy,CC(=O)OCC(=O)CCCO,CC(=O)OCC(O)(C#N)CCCO,-51.9
dimethylamino,CN(C)CC(=O)CCCO,CN(C)CC(O)(C#N)CCCO,-50.0
carboxy,O=C(O)CC(=O)CCCO,N#CC(O)(CCCO)CC(=O)O,-48.3
hydroxymethyl,O=C(CCO)CCCO,N#CC(O)(CCO)CCCO,-47.7
methylthio,CSCC(=O)CCCO,CSCC(O)(C#N)CCCO,-44.2
H,CC(=O)CCCO,CC(O)(C#N)CCCO,-43.0
isopropenyl,C=C(C)CC(=O)CCCO,C=C(C)CC(O)(C#N)CCCO,-42.9

**Bond dissociation enthalpy**

substituent,molecule,product,bond dissociation enthalpy (kJ/mol)
formyl,CC#CCCCC=O,CC#CCC[CH]C=O + [H],381.4
hydroxy,CC#CCCCO,CC#CCC[CH]O + [H],393.0
phenoxy,CC#CCCCOc1ccccc1,CC#CCC[CH]Oc1ccccc1 + [H],404.6
nitro,CC#CCCC[N+](=O)[O-],CC#CCC[CH][N+](=O)[O-] + [H],405.7
chloro,CC#CCCCCl,CC#CCC[CH]Cl + [H],410.8
benzyl,CC#CCCCCc1ccccc1,CC#CCC[CH]Cc1ccccc1 + [H],415.7
2-oxopropyl,CC#CCCCCC(C)=O,CC#CCC[CH]CC(C)=O + [H],415.9
H,CC#CCCC,[CH2]CCC#CC + [H],424.8

substituent,molecule,product,bond dissociation enthalpy (kJ/mol)
tert-butyl,CC(C)(C)c1nc2ccc(C(=O)O)cc2[nH]1,CC(C)(C)c1nc2c[c]c(C(=O)O)cc2[nH]1 + [H],476.8
aminomethyl,NCc1nc2ccc(C(=O)O)cc2[nH]1,NCc1nc2c[c]c(C(=O)O)cc2[nH]1 + [H],477.0
amino,Nc1nc2ccc(C(=O)O)cc2[nH]1,Nc1nc2c[c]c(C(=O)O)cc2[nH]1 + [H],477.1
isopropyl,CC(C)c1nc2ccc(C(=O)O)cc2[nH]1,CC(C)c1nc2c[c]c(C(=O)O)cc2[nH]1 + [H],477.2
methylsulfonyl,CS(=O)(=O)c1nc2ccc(C(=O)O)cc2[nH]1,CS(=O)(=O)c1nc2c[c]c(C(=O)O)cc2[nH]1 + [H],478.4
trifluoromethyl,O=C(O)c1ccc2nc(C(F)(F)F)[nH]c2c1,O=C(O)c1[c]cc2nc(C(F)(F)F)[nH]c2c1 + [H],478.5
carboxy,O=C(O)c1ccc2nc(C(=O)O)[nH]c2c1,O=C(O)c1[c]cc2nc(C(=O)O)[nH]c2c1 + [H],478.8
nitro,O=C(O)c1ccc2nc([N+](=O)[O-])[nH]c2c1,O=C(O)c1[c]cc2nc([N+](=O)[O-])[nH]c2c1 + [H],479.1